Bond strengths, calculated (isolated molecules, 298.15 K, from a machine-learned potential, ±0.5 kcal/mol)

COC(Cc1ccccc1)OC

bond: radicals formed, bond dissociation enthalpy (kcal/mol)
C-C: CO[CH]OC + benzyl radical ([CH2]c1ccccc1), 76.8
C-O: methyl radical ([CH3]) + COC([O])Cc1ccccc1, 82.7
C-O: methoxy radical (C[O]) + CO[CH]Cc1ccccc1, 88.9
C-H: COC([CH]c1ccccc1)OC + hydrogen atom ([H]), 91.7
C-H: [CH2]OC(Cc1ccccc1)OC + hydrogen atom ([H]), 96.1
C-H: CO[C](Cc1ccccc1)OC + hydrogen atom ([H]), 96.2
C-C: [CH2]C(OC)OC + phenyl radical ([c]1ccccc1), 103.8
C-H: COC(Cc1c[c]ccc1)OC + hydrogen atom ([H]), 112.4
C-H: COC(Cc1[c]cccc1)OC + hydrogen atom ([H]), 112.5
C-H: COC(Cc1cc[c]cc1)OC + hydrogen atom ([H]), 112.8

CC(=O)CNS(=O)(=O)CC(C)=O

C-S: CC(=O)CN[S](=O)=O + [CH2]C(C)=O, 68.8
N-S: CC(=O)C[NH] + CC(=O)C[S](=O)=O, 78.0
C-C: acetyl radical (C[C]=O) + [CH2]NS(=O)(=O)CC(C)=O, 80.3
C-H: CC(=O)[CH]NS(=O)(=O)CC(C)=O + hydrogen atom ([H]), 84.9
C-C: [CH2]S(=O)(=O)NCC(C)=O + acetyl radical (C[C]=O), 85.8
C-N: [CH2]C(C)=O + CC(=O)CS([NH])(=O)=O, 87.1
C-C: CC(=O)CNS(=O)(=O)C[C]=O + methyl radical ([CH3]), 87.2
C-C: methyl radical ([CH3]) + CC(=O)CS(=O)(=O)NC[C]=O, 87.4
C-H: [CH2]C(=O)CS(=O)(=O)NCC(C)=O + hydrogen atom ([H]), 96.5
C-H: CC(=O)[CH]S(=O)(=O)NCC(C)=O + hydrogen atom ([H]), 97.1
C-H: [CH2]C(=O)CNS(=O)(=O)CC(C)=O + hydrogen atom ([H]), 97.4
N-H: CC(=O)C[N]S(=O)(=O)CC(C)=O + hydrogen atom ([H]), 107.7

CS(=O)(=O)CNC(=O)c1cccc(Br)c1

C-S: C[S](=O)=O + [CH2]NC(=O)c1cccc(Br)c1, 65.7
C-S: methyl radical ([CH3]) + O=C(NC[S](=O)=O)c1cccc(Br)c1, 72.2
C-Br: CS(=O)(=O)CNC(=O)c1c[c]ccc1 + bromine atom ([Br]), 81.7
C-H: CS(=O)(=O)[CH]NC(=O)c1cccc(Br)c1 + hydrogen atom ([H]), 93.0
C-N: CS(=O)(=O)C[NH] + O=[C]c1cccc(Br)c1, 98.0
C-N: [CH2]S(C)(=O)=O + [NH]C(=O)c1cccc(Br)c1, 98.2
C-C: CS(=O)(=O)CN[C]=O + Brc1c[c]ccc1, 102.6
C-H: [CH2]S(=O)(=O)CNC(=O)c1cccc(Br)c1 + hydrogen atom ([H]), 104.3
N-H: CS(=O)(=O)C[N]C(=O)c1cccc(Br)c1 + hydrogen atom ([H]), 109.0
C-H: CS(=O)(=O)CNC(=O)c1[c]ccc(Br)c1 + hydrogen atom ([H]), 111.8
C-H: CS(=O)(=O)CNC(=O)c1[c]c(Br)ccc1 + hydrogen atom ([H]), 112.4
C-H: CS(=O)(=O)CNC(=O)c1c[c]cc(Br)c1 + hydrogen atom ([H]), 113.2
C-H: CS(=O)(=O)CNC(=O)c1cc[c]c(Br)c1 + hydrogen atom ([H]), 114.4

CC(C)C1CCN(F)C(=O)C1

F-N: CC(C)C1CC[N]C(=O)C1 + fluorine atom ([F]), 71.8
C-C: isopropyl radical (C[CH]C) + O=C1C[CH]CCN1F, 86.3
C-C: methyl radical ([CH3]) + C[CH]C1CCN(F)C(=O)C1, 87.6
C-H: CC(C)C1[CH]C(=O)N(F)CC1 + hydrogen atom ([H]), 94.6
C-H: CC(C)C1C[CH]N(F)C(=O)C1 + hydrogen atom ([H]), 94.7
C-H: C[C](C)C1CCN(F)C(=O)C1 + hydrogen atom ([H]), 96.8
C-H: CC(C)[C]1CCN(F)C(=O)C1 + hydrogen atom ([H]), 97.3
C-H: CC(C)C1[CH]CN(F)C(=O)C1 + hydrogen atom ([H]), 100.4
C-H: [CH2]C(C)C1CCN(F)C(=O)C1 + hydrogen atom ([H]), 101.7